Conformers, computed (isolated molecules, atoms numbered as in the SMILES, hydrogens last, ±0.1 kcal/mol):

**C=C(C)/N=C/C=C/OC(F)(F)F**

{"conformer": "1", "shape": "C1-C2-N4-C5 -55°; N4-C5-C6-C7 179°; C6-C7-O8-C9 180°; C7-O8-C9-F10 -180°", "relative_energy_kcal_per_mol": 0.00}
{"conformer": "2", "shape": "C1-C2-N4-C5 -54°; N4-C5-C6-C7 180°; C6-C7-O8-C9 0°; C7-O8-C9-F10 -180°", "relative_energy_kcal_per_mol": 1.10}
{"conformer": "3", "shape": "C1-C2-N4-C5 -53°; N4-C5-C6-C7 -6°; C6-C7-O8-C9 177°; C7-O8-C9-F10 -60°", "relative_energy_kcal_per_mol": 1.80}
{"conformer": "4", "shape": "C1-C2-N4-C5 -54°; N4-C5-C6-C7 -12°; C6-C7-O8-C9 -2°; C7-O8-C9-F10 -179°", "relative_energy_kcal_per_mol": 3.01}

**C=C(C)/N=C\C=C\OC(F)(F)F**

{"conformer": "1", "shape": "C1-C2-N4-C5 -70°; N4-C5-C6-C7 180°; C6-C7-O8-C9 -177°; C7-O8-C9-F10 60°", "relative_energy_kcal_per_mol": 0.00}
{"conformer": "2", "shape": "C1-C2-N4-C5 -69°; N4-C5-C6-C7 -180°; C6-C7-O8-C9 2°; C7-O8-C9-F10 -61°", "relative_energy_kcal_per_mol": 0.88}
{"conformer": "3", "shape": "C1-C2-N4-C5 -101°; N4-C5-C6-C7 15°; C6-C7-O8-C9 179°; C7-O8-C9-F10 -179°", "relative_energy_kcal_per_mol": 3.58}

**C=C(C)/N=C\C=C/c1ccc(N)cc1**

{"conformer": "1", "shape": "C1-C2-N4-C5 63°; N4-C5-C6-C7 -170°; C6-C7-C8-C9 34°; C10-C11-N12-H25 25°", "relative_energy_kcal_per_mol": 0.00}
{"conformer": "2", "shape": "C1-C2-N4-C5 -89°; N4-C5-C6-C7 -169°; C6-C7-C8-C9 -146°; C10-C11-N12-H25 26°", "relative_energy_kcal_per_mol": 0.67}
{"conformer": "3", "shape": "C1-C2-N4-C5 -85°; N4-C5-C6-C7 -171°; C6-C7-C8-C9 38°; C10-C11-N12-H25 -27°", "relative_energy_kcal_per_mol": 0.68}
{"conformer": "4", "shape": "C1-C2-N4-C5 -86°; N4-C5-C6-C7 -169°; C6-C7-C8-C9 -146°; C10-C11-N12-H25 -158°", "relative_energy_kcal_per_mol": 0.69}

**C=C(C)/N=C\C=C\c1ccc(N)cc1**

{"conformer": "1", "shape": "C1-C2-N4-C5 71°; N4-C5-C6-C7 179°; C6-C7-C8-C9 -2°; C10-C11-N12-H25 -158°", "relative_energy_kcal_per_mol": 0.00}
{"conformer": "2", "shape": "C1-C2-N4-C5 -71°; N4-C5-C6-C7 180°; C6-C7-C8-C9 -179°; C10-C11-N12-H25 158°", "relative_energy_kcal_per_mol": 0.00}
{"conformer": "3", "shape": "C1-C2-N4-C5 -72°; N4-C5-C6-C7 -179°; C6-C7-C8-C9 6°; C10-C11-N12-H25 157°", "relative_energy_kcal_per_mol": 0.04}